Computed deprotonation enthalpies (gas phase, 298.15 K, ±1.9 kJ/mol)

**C=CC(C#N)OC#N**

ion formed        atom  deprotonation enthalpy (kJ/mol)
C=C[C-](C#N)OC#N  C     1412

**C=CC(C=O)OC#N**

ion formed        atom  deprotonation enthalpy (kJ/mol)
C=C[C-](C=O)OC#N  C     1386

**C=CC(CC(=O)O)OC#N**

ion formed            atom  deprotonation enthalpy (kJ/mol)
C=CC(CC(=O)[O-])OC#N  O     1383

**C=CC(CC(C)=O)OC#N**

ion formed              atom  deprotonation enthalpy (kJ/mol)
C=CC(CC([CH2-])=O)OC#N  C     1478

**C=CC(CN)OC#N**

ion formed        atom  deprotonation enthalpy (kJ/mol)
C=CC(C[NH-])OC#N  N     1581